Reaction thermochemistry, calculated (isolated molecules, 298.15 K, from a machine-learned potential, ±0.9 kcal/mol)

| reaction | reaction enthalpy (kcal/mol) | Gibbs energy of reaction (kcal/mol) | log10 K |
| --- | --- | --- | --- |
| O=C(O)c1cnc(Cc2ccccc2)cn1 + methane (C) ⇌ Cc1cnc(Cc2ccccc2)cn1 + formic acid (O=CO) | 7.2 | 4.3 | -3.2 |
| O=C(O)c1cnc(Cc2ccccc2)cn1 + methylamine (CN) ⇌ CNC(=O)c1cnc(Cc2ccccc2)cn1 + water (O) | -9.9 | -9.5 | 6.9 |